# Calculated geometry (gas phase, Å, at the energy minimum)

25
C12H9NO3
H -1.8277 -0.1493 0.1533
H -4.2524 1.3941 0.6411
O -2.3659 2.8602 -1.0813
C 1.9434 -1.6642 0.8611
C 2.1981 0.9285 -0.1207
C 0.9252 0.3675 0.0236
O 5.4721 -1.2925 0.9167
N 4.3881 -1.8357 1.0687
H -4.5865 -2.2264 -1.5091
C -2.5948 1.7561 -0.6371
C 3.3397 0.2163 0.2183
C 0.8158 -0.9394 0.5177
C -4.4283 -1.2248 -1.1941
H -4.6840 1.9824 -0.9620
H 4.3266 0.6380 0.1143
O 4.2276 -2.9677 1.5004
C -1.5244 0.8146 -0.2312
H -0.1560 -1.3962 0.6341
C -4.0337 1.2950 -0.4259
H 1.8766 -2.6699 1.2443
H 2.2909 1.9362 -0.5014
C -4.2657 -0.0844 -0.8413
H -0.0365 2.1594 -0.7491
C -0.2376 1.1729 -0.3453
C 3.1891 -1.0708 0.7051
SMILES: C#CCC(=O)/C=C/c1ccc([N+](=O)[O-])cc1

20
C10H8O2
C -0.5718 0.6318 2.1035
H -1.0152 -0.3782 0.1894
H 1.7781 0.6226 0.9518
C -2.9780 0.9091 1.5253
O 0.2468 1.1463 2.8374
C 2.7208 -0.3567 -1.5200
C 1.4871 -0.3610 -0.9336
H 0.6847 -1.8530 -3.6212
H -4.4156 1.5769 -0.0943
H -2.1474 1.0867 3.4576
O 0.5864 -0.9719 -1.7568
C -0.2311 0.0752 0.7798
C 2.5727 -1.0039 -2.7815
C -2.0250 0.4983 2.5511
H 3.3303 -1.1861 -3.5219
H -2.1958 -0.5512 2.8054
C -3.7391 1.2623 0.6606
C 1.2639 -1.3525 -2.8677
H 3.6158 0.0599 -1.0928
C 1.0324 0.1455 0.3279
SMILES: C#CCC(=O)/C=C/c1ccco1

22
C9H10O3
C -2.7375 1.3524 1.6838
C -3.7652 1.8457 1.2951
C 1.7435 -0.9246 -0.5590
H 2.5964 0.7320 -1.5923
O 0.4844 1.8242 -2.1719
H 0.5407 0.3034 1.4487
C 1.9218 0.5597 -0.7576
C -0.4860 1.2622 -0.1190
C 1.0983 -2.9173 -1.5849
C 0.6129 1.2628 -1.1038
H -1.1355 1.2849 3.0292
H -4.6748 2.2780 0.9594
H 2.0224 -3.4228 -1.3180
H 2.3479 0.9700 0.1548
C -1.4842 0.7588 2.1372
H 0.3451 -3.1265 -0.8301
H -1.4056 1.7209 -0.4587
H 0.7578 -3.2276 -2.5653
O 1.9458 -1.5209 0.4688
C -0.3830 0.7614 1.1159
H -1.6627 -0.2717 2.4534
O 1.3177 -1.5050 -1.6857
SMILES: C#CC/C=C/C(=O)CC(=O)OC

21
C9H10O2
C 0.1050 0.4872 -0.9494
H -3.0649 -1.9363 2.0767
O -2.2092 0.1815 -1.1176
C -1.1429 -0.2700 -0.7454
C 1.2761 0.1505 -0.4004
H -2.9378 -0.2895 1.4900
C -1.1031 -1.3903 1.4826
O -0.0861 -1.4798 2.1333
H 2.8803 1.2359 0.4586
C -2.4335 -1.0466 2.0900
H -0.2037 -2.1759 -0.2858
C -1.0943 -1.6118 -0.0235
C 2.3508 3.0843 -2.1016
H 2.2743 3.9406 -2.7243
H -2.3016 -0.7094 3.1128
H 1.3520 -0.7305 0.2257
H 0.0046 1.3851 -1.5457
C 2.5480 0.9367 -0.5385
H -1.9897 -2.1532 -0.3221
C 2.4475 2.1158 -1.3922
H 3.3281 0.2758 -0.9235
SMILES: C#CC/C=C/C(=O)CC(C)=O

21
C9H10O2
C 1.0696 -1.4459 -3.0897
C -1.8875 3.1554 3.5321
H 1.5402 -0.3333 1.0105
H 0.7616 -2.5429 0.1515
H -1.2459 2.4064 0.4805
C 1.4786 -1.6914 -1.6650
O -1.2518 -0.2220 -0.7183
H -2.0141 1.0021 1.1437
C -1.2537 1.7516 1.3553
C -0.2312 -0.6637 -0.2234
H -2.1395 3.7122 4.3996
C 0.5484 0.0489 0.8072
C 0.3474 -1.9912 -0.6895
O 2.6247 -1.6216 -1.2843
H 1.9116 -1.0724 -3.6628
C -1.6130 2.5262 2.5419
C 0.0973 1.1058 1.4973
H 0.7128 -2.3806 -3.5242
H 0.2371 -0.7424 -3.1205
H 0.7556 1.5479 2.2349
H -0.4483 -2.5494 -1.1768
SMILES: C#CC/C=C\C(=O)CC(C)=O